Calculated electron affinities of radicals (isolated molecules, 298.15 K, machine-learned potential, ±0.6 kcal/mol)

| radical | anion | electron affinity (kcal/mol) |
| --- | --- | --- |
| C[C](Cl)S(C)=O | C[C-](Cl)S(C)=O | 41.5 |
| [CH2]S(=O)C(C)Cl | [CH2-]S(=O)C(C)Cl | 46.1 |
| [NH]c1ccc(CC(CC(=O)O)C(=O)O)cc1 | [NH-]c1ccc(CC(CC(=O)O)C(=O)O)cc1 | 46.8 |
| CSC1[CH]C(=O)N(Cl)C1 | CSC1[CH-]C(=O)N(Cl)C1 | 55.0 |
| Nc1ccc(C[C](CC(=O)O)C(=O)O)cc1 | Nc1ccc(C[C-](CC(=O)O)C(=O)O)cc1 | 60.2 |
| Nc1ccc(CC([CH]C(=O)O)C(=O)O)cc1 | Nc1ccc(CC([CH-]C(=O)O)C(=O)O)cc1 | 62.9 |
| Nc1ccc(CC(CC(=O)O)C([O])=O)cc1 | Nc1ccc(CC(CC(=O)O)C(=O)[O-])cc1 | 85.9 |